Vibrations, computed (isolated molecules, harmonic)

CSC[C@H](O)[C@H](O)c1ccccc1, C10H14O2S

Frequencies (harmonic, cm-1): 39, 41, 56, 99, 109, 165, 192, 216, 228, 272, 318, 334, 408, 411, 465, 479, 520, 534, 625, 634, 652, 713, 732, 763, 803, 839, 854, 864, 916, 937, 976, 991, 993, 1008, 1018, 1049, 1063, 1090, 1109, 1132, 1173, 1196, 1205, 1227, 1244, 1268, 1289, 1327, 1347, 1360, 1362, 1380, 1429, 1444, 1463, 1478, 1486, 1492, 1535, 1633, 1656, 3000, 3013, 3046, 3062, 3123, 3136, 3148, 3164, 3183, 3193, 3205, 3216, 3703, 3791
Zero-point energy: 141.0 kcal/mol
Entropy at 298.15 K (vibrations below 60 cm^-1 counted as 60): 482.4 J/(mol K)
Rotational constants (GHz): 1.096, 0.419, 0.364

CSC[C@H](O)[C@@H](O)c1ccccc1, C10H14O2S

Frequencies (harmonic, cm-1): 35, 37, 61, 90, 100, 153, 184, 217, 227, 291, 327, 337, 388, 411, 436, 456, 474, 547, 569, 627, 642, 712, 721, 771, 782, 838, 855, 864, 932, 963, 978, 991, 1007, 1018, 1036, 1049, 1060, 1092, 1116, 1133, 1172, 1196, 1196, 1230, 1250, 1265, 1278, 1335, 1348, 1360, 1362, 1380, 1423, 1440, 1458, 1478, 1489, 1491, 1535, 1635, 1657, 2994, 3010, 3047, 3054, 3116, 3137, 3149, 3170, 3182, 3192, 3202, 3209, 3740, 3801
Zero-point energy: 140.8 kcal/mol
Entropy at 298.15 K (vibrations below 60 cm^-1 counted as 60): 485.9 J/(mol K)
Rotational constants (GHz): 1.038, 0.425, 0.358

CSC[C@H](O)[C@H](O)c1ccco1, C8H12O3S

Frequencies (harmonic, cm-1): 36, 64, 74, 103, 137, 151, 195, 213, 243, 290, 343, 367, 410, 438, 490, 601, 608, 659, 691, 739, 751, 783, 794, 821, 856, 875, 881, 900, 944, 983, 997, 1029, 1031, 1094, 1106, 1133, 1182, 1203, 1233, 1267, 1275, 1291, 1320, 1340, 1360, 1389, 1422, 1434, 1453, 1458, 1473, 1494, 1549, 1640, 3032, 3052, 3062, 3085, 3118, 3141, 3164, 3258, 3269, 3294, 3669, 3750
Zero-point energy: 122.2 kcal/mol
Entropy at 298.15 K (vibrations below 60 cm^-1 counted as 60): 464.5 J/(mol K)
Rotational constants (GHz): 1.455, 0.573, 0.483